Conformers of CC(C)(CC=O)c1nc(/C=N/O)c(N)c(NN)n1 (calculated, gas phase, atoms numbered as in the SMILES, hydrogens last, ±0.1 kcal/mol)

{"conformer": "1", "shape": "C1-C2-C4-C5 -175°; C2-C4-C5-O6 0°; C1-C2-C7-N8 87°; N8-C9-C10-N11 -178°; C10-N11-O12-H29 -178°; hydrogen bond N14-H···N11 2.04 Å", "relative_energy_kcal_per_mol": 0.00}
{"conformer": "2", "shape": "C1-C2-C4-C5 -60°; C2-C4-C5-O6 132°; C1-C2-C7-N8 -6°; N8-C9-C10-N11 178°; C10-N11-O12-H29 178°; hydrogen bond N14-H···N11 2.04 Å", "relative_energy_kcal_per_mol": 0.63}
{"conformer": "3", "shape": "C1-C2-C4-C5 177°; C2-C4-C5-O6 90°; C1-C2-C7-N8 -9°; N8-C9-C10-N11 -178°; C10-N11-O12-H29 -179°; hydrogen bond N14-H···N11 2.04 Å", "relative_energy_kcal_per_mol": 1.08}
{"conformer": "4", "shape": "C1-C2-C4-C5 -180°; C2-C4-C5-O6 -136°; C1-C2-C7-N8 -175°; N8-C9-C10-N11 -176°; C10-N11-O12-H29 -178°; hydrogen bond N14-H···N11 2.04 Å", "relative_energy_kcal_per_mol": 1.21}
{"conformer": "5", "shape": "C1-C2-C4-C5 61°; C2-C4-C5-O6 113°; C1-C2-C7-N8 59°; N8-C9-C10-N11 -179°; C10-N11-O12-H29 -178°; hydrogen bond N14-H···N11 2.04 Å", "relative_energy_kcal_per_mol": 2.06}